Heats of reaction (calculated, gas phase, 298.15 K, ±1.5 to 5 kJ/mol):

{"reaction": "C=C + Cc1cccc(C(=O)NCO)c1 -> C=Cc1cccc(C(=O)NCO)c1 + C", "reaction_enthalpy_kj_per_mol": -28.0, "delta_g_kj_per_mol": -22.0}
{"reaction": "C=Cc1cccc(C(=O)NC=O)c1 + [H][H] -> C=Cc1cccc(C(=O)NCO)c1", "reaction_enthalpy_kj_per_mol": -45.2, "delta_g_kj_per_mol": -8.3}
{"reaction": "O=C(NCO)c1cccc(CCBr)c1 -> C=Cc1cccc(C(=O)NCO)c1 + Br", "reaction_enthalpy_kj_per_mol": 62.7, "delta_g_kj_per_mol": 17.7}
{"reaction": "O=C(NCO)c1cccc(CCCl)c1 -> C=Cc1cccc(C(=O)NCO)c1 + Cl", "reaction_enthalpy_kj_per_mol": 52.5, "delta_g_kj_per_mol": 8.1}
{"reaction": "CC(Br)c1cccc(C(=O)NCO)c1 -> C=Cc1cccc(C(=O)NCO)c1 + Br", "reaction_enthalpy_kj_per_mol": 68.3, "delta_g_kj_per_mol": 21.4}
{"reaction": "O=C(NCO)c1cccc(C2CC=CCC2)c1 -> C=Cc1cccc(C(=O)NCO)c1 + C=CC=C", "reaction_enthalpy_kj_per_mol": 158.2, "delta_g_kj_per_mol": 95.1}
{"reaction": "C=Cc1cccc(C(=O)NCO)c1[N+](=O)[O-] + O -> C=Cc1cccc(C(=O)NCO)c1 + O[N+](=O)[O-]", "reaction_enthalpy_kj_per_mol": 97.6, "delta_g_kj_per_mol": 90.6}
{"reaction": "C=Cc1cccc(C)c1 + O=CNCO -> C=Cc1cccc(C(=O)NCO)c1 + C", "reaction_enthalpy_kj_per_mol": -38.5, "delta_g_kj_per_mol": -25.3}
{"reaction": "C=C + CC=NCN -> C=CC=NCN + C", "reaction_enthalpy_kj_per_mol": -30.8, "delta_g_kj_per_mol": -26.4}
{"reaction": "NCN=CCCCl -> C=CC=NCN + Cl", "reaction_enthalpy_kj_per_mol": 50.6, "delta_g_kj_per_mol": 7.8}
{"reaction": "NCN=CC1CC=CCC1 -> C=CC=NCN + C=CC=C", "reaction_enthalpy_kj_per_mol": 152.9, "delta_g_kj_per_mol": 92.1}
{"reaction": "CC(Cl)C=NCN -> C=CC=NCN + Cl", "reaction_enthalpy_kj_per_mol": 55.4, "delta_g_kj_per_mol": 11.2}
{"reaction": "CC(O)C=NCN -> C=CC=NCN + O", "reaction_enthalpy_kj_per_mol": 46.3, "delta_g_kj_per_mol": -0.7}
{"reaction": "C=CCNCN -> C=CC=NCN + [H][H]", "reaction_enthalpy_kj_per_mol": 68.2, "delta_g_kj_per_mol": 31.8}
{"reaction": "NCN=CCCO -> C=CC=NCN + O", "reaction_enthalpy_kj_per_mol": 36.0, "delta_g_kj_per_mol": -11.9}
{"reaction": "C=CC + C=NCN -> C=CC=NCN + C", "reaction_enthalpy_kj_per_mol": -44.5, "delta_g_kj_per_mol": -36.6}
{"reaction": "CC(O)=CC1CC1 + Cc1ccc(C#N)cc1 -> N#Cc1ccc(CC(O)=CC2CC2)cc1 + C", "reaction_enthalpy_kj_per_mol": -8.9, "delta_g_kj_per_mol": 5.1}
{"reaction": "N#Cc1ccc(CC(O)=CC2CC2)c(Cl)c1 + Cl -> N#Cc1ccc(CC(O)=CC2CC2)cc1 + ClCl", "reaction_enthalpy_kj_per_mol": 119.8, "delta_g_kj_per_mol": 116.1}
{"reaction": "N#Cc1ccc(CC(O)=CC2CC2)cc1Cl + Cl -> N#Cc1ccc(CC(O)=CC2CC2)cc1 + ClCl", "reaction_enthalpy_kj_per_mol": 115.1, "delta_g_kj_per_mol": 111.7}
{"reaction": "N#Cc1ccc(CC(O)(Cl)CC2CC2)cc1 -> N#Cc1ccc(CC(O)=CC2CC2)cc1 + Cl", "reaction_enthalpy_kj_per_mol": 64.4, "delta_g_kj_per_mol": 16.7}
{"reaction": "N#Cc1ccc(CC(O)(O)CC2CC2)cc1 -> N#Cc1ccc(CC(O)=CC2CC2)cc1 + O", "reaction_enthalpy_kj_per_mol": 67.9, "delta_g_kj_per_mol": 18.5}
{"reaction": "N#Cc1ccc(CC2(O)CC=CCC2C2CC2)cc1 -> N#Cc1ccc(CC(O)=CC2CC2)cc1 + C=CC=C", "reaction_enthalpy_kj_per_mol": 157.6, "delta_g_kj_per_mol": 92.4}
{"reaction": "N#Cc1ccc(CC(O)=CC2CC2)cc1[N+](=O)[O-] + O -> N#Cc1ccc(CC(O)=CC2CC2)cc1 + O[N+](=O)[O-]", "reaction_enthalpy_kj_per_mol": 99.6, "delta_g_kj_per_mol": 92.3}
{"reaction": "N#Cc1ccc(CC(O)C(Cl)C2CC2)cc1 -> N#Cc1ccc(CC(O)=CC2CC2)cc1 + Cl", "reaction_enthalpy_kj_per_mol": 50.4, "delta_g_kj_per_mol": 3.8}
{"reaction": "CC + CC(=O)C1CC(=O)N(C(C)C)C1 -> CC(=O)C1CC(=O)N(C(C)(C)C)C1 + C", "reaction_enthalpy_kj_per_mol": -13.4, "delta_g_kj_per_mol": -5.2}
{"reaction": "CN=C(C)C1CC(=O)N(C(C)(C)C)C1 + O -> CC(=O)C1CC(=O)N(C(C)(C)C)C1 + CN", "reaction_enthalpy_kj_per_mol": 4.3, "delta_g_kj_per_mol": -1.1}
{"reaction": "CC(O)(O)C1CC(=O)N(C(C)(C)C)C1 -> CC(=O)C1CC(=O)N(C(C)(C)C)C1 + O", "reaction_enthalpy_kj_per_mol": 27.0, "delta_g_kj_per_mol": -25.9}
{"reaction": "CC(C)(C)N1CC(C(=O)CCl)CC1=O + Cl -> CC(=O)C1CC(=O)N(C(C)(C)C)C1 + ClCl", "reaction_enthalpy_kj_per_mol": 103.8, "delta_g_kj_per_mol": 99.7}
{"reaction": "CC(O)(C#N)C1CC(=O)N(C(C)(C)C)C1 -> CC(=O)C1CC(=O)N(C(C)(C)C)C1 + C#N", "reaction_enthalpy_kj_per_mol": 48.6, "delta_g_kj_per_mol": -1.9}
{"reaction": "COC(C)(O)C1CC(=O)N(C(C)(C)C)C1 -> CC(=O)C1CC(=O)N(C(C)(C)C)C1 + CO", "reaction_enthalpy_kj_per_mol": 41.0, "delta_g_kj_per_mol": -18.5}
{"reaction": "CC(=O)C1CN(C(C)(C)C)C(=O)C1Cl + Cl -> CC(=O)C1CC(=O)N(C(C)(C)C)C1 + ClCl", "reaction_enthalpy_kj_per_mol": 115.8, "delta_g_kj_per_mol": 112.0}
{"reaction": "CC + CC(C)(C)N1CC(C=O)CC1=O -> CC(=O)C1CC(=O)N(C(C)(C)C)C1 + C", "reaction_enthalpy_kj_per_mol": -40.7, "delta_g_kj_per_mol": -38.7}
{"reaction": "PCc1sccc1Cl + Cl -> PCc1cccs1 + ClCl", "reaction_enthalpy_kj_per_mol": 122.1, "delta_g_kj_per_mol": 119.6}
{"reaction": "CP + Cc1cccs1 -> PCc1cccs1 + C", "reaction_enthalpy_kj_per_mol": -8.6, "delta_g_kj_per_mol": 0.7}
{"reaction": "PCc1cc(Cl)cs1 + Cl -> PCc1cccs1 + ClCl", "reaction_enthalpy_kj_per_mol": 116.5, "delta_g_kj_per_mol": 114.5}
{"reaction": "PC(Cl)c1cccs1 + Cl -> PCc1cccs1 + ClCl", "reaction_enthalpy_kj_per_mol": 111.7, "delta_g_kj_per_mol": 108.6}
{"reaction": "O=[N+]([O-])c1ccc(CP)s1 + O -> PCc1cccs1 + O[N+](=O)[O-]", "reaction_enthalpy_kj_per_mol": 113.0, "delta_g_kj_per_mol": 107.4}
{"reaction": "O=[N+]([O-])c1ccsc1CP + O -> PCc1cccs1 + O[N+](=O)[O-]", "reaction_enthalpy_kj_per_mol": 126.0, "delta_g_kj_per_mol": 118.2}
{"reaction": "[SiH3]C(Cl)CCl + Cl -> [SiH3]CCCl + ClCl", "reaction_enthalpy_kj_per_mol": 111.6, "delta_g_kj_per_mol": 109.2}
{"reaction": "[SiH3]CC(Cl)Cl + Cl -> [SiH3]CCCl + ClCl", "reaction_enthalpy_kj_per_mol": 113.9, "delta_g_kj_per_mol": 111.0}
{"reaction": "CCCl + C[SiH3] -> [SiH3]CCCl + C", "reaction_enthalpy_kj_per_mol": 1.1, "delta_g_kj_per_mol": 5.1}
{"reaction": "CC[SiH3] + CCl -> [SiH3]CCCl + C", "reaction_enthalpy_kj_per_mol": -20.1, "delta_g_kj_per_mol": -15.5}
{"reaction": "C=C[SiH3] + Cl -> [SiH3]CCCl", "reaction_enthalpy_kj_per_mol": -64.2, "delta_g_kj_per_mol": -21.7}
{"reaction": "OCC[SiH3] + Cl -> [SiH3]CCCl + O", "reaction_enthalpy_kj_per_mol": -26.2, "delta_g_kj_per_mol": -29.1}
{"reaction": "ClC1CC2CSSC12 + Cl -> C1CC2SSCC12 + ClCl", "reaction_enthalpy_kj_per_mol": 129.7, "delta_g_kj_per_mol": 127.9}
{"reaction": "SCC1CCC1S -> C1CC2SSCC12 + [H][H]", "reaction_enthalpy_kj_per_mol": 39.4, "delta_g_kj_per_mol": 13.8}
{"reaction": "ClC12CCC1SSC2 + Cl -> C1CC2SSCC12 + ClCl", "reaction_enthalpy_kj_per_mol": 132.4, "delta_g_kj_per_mol": 129.6}
{"reaction": "CCC1CSSC1 -> C1CC2SSCC12 + [H][H]", "reaction_enthalpy_kj_per_mol": 116.8, "delta_g_kj_per_mol": 87.8}
{"reaction": "C1CCSSCC1 -> C1CC2SSCC12 + [H][H]", "reaction_enthalpy_kj_per_mol": 126.1, "delta_g_kj_per_mol": 91.8}
{"reaction": "OCCC=NC1CC1 -> C=CC=NC1CC1 + O", "reaction_enthalpy_kj_per_mol": 34.2, "delta_g_kj_per_mol": -13.4}
{"reaction": "CC(Cl)C=NC1CC1 -> C=CC=NC1CC1 + Cl", "reaction_enthalpy_kj_per_mol": 55.1, "delta_g_kj_per_mol": 11.5}
{"reaction": "C=CC=NC1CC1Cl + Cl -> C=CC=NC1CC1 + ClCl", "reaction_enthalpy_kj_per_mol": 116.7, "delta_g_kj_per_mol": 115.0}
{"reaction": "C=C + CC=NC1CC1 -> C=CC=NC1CC1 + C", "reaction_enthalpy_kj_per_mol": -32.5, "delta_g_kj_per_mol": -27.9}
{"reaction": "BrCCC=NC1CC1 -> C=CC=NC1CC1 + Br", "reaction_enthalpy_kj_per_mol": 54.8, "delta_g_kj_per_mol": 11.1}
{"reaction": "CC(O)C=NC1CC1 -> C=CC=NC1CC1 + O", "reaction_enthalpy_kj_per_mol": 44.9, "delta_g_kj_per_mol": -2.0}
{"reaction": "C=CC=NCCC -> C=CC=NC1CC1 + [H][H]", "reaction_enthalpy_kj_per_mol": 145.7, "delta_g_kj_per_mol": 113.7}
{"reaction": "BrCC(Br)C=NC1CC1 -> C=CC=NC1CC1 + BrBr", "reaction_enthalpy_kj_per_mol": 104.6, "delta_g_kj_per_mol": 57.9}
{"reaction": "OC(O)(Cc1ccc(Cl)c(C(F)F)c1Br)c1nnsn1 -> O=C(Cc1ccc(Cl)c(C(F)F)c1Br)c1nnsn1 + O", "reaction_enthalpy_kj_per_mol": 31.0, "delta_g_kj_per_mol": -18.2}
{"reaction": "O=C(Cc1ccc(Cl)c(C(F)(F)Cl)c1Br)c1nnsn1 + Cl -> O=C(Cc1ccc(Cl)c(C(F)F)c1Br)c1nnsn1 + ClCl", "reaction_enthalpy_kj_per_mol": 98.7, "delta_g_kj_per_mol": 93.1}
{"reaction": "O=C(Cc1cc([N+](=O)[O-])c(Cl)c(C(F)F)c1Br)c1nnsn1 + O -> O=C(Cc1ccc(Cl)c(C(F)F)c1Br)c1nnsn1 + O[N+](=O)[O-]", "reaction_enthalpy_kj_per_mol": 88.1, "delta_g_kj_per_mol": 82.0}
{"reaction": "COC(O)(Cc1ccc(Cl)c(C(F)F)c1Br)c1nnsn1 -> O=C(Cc1ccc(Cl)c(C(F)F)c1Br)c1nnsn1 + CO", "reaction_enthalpy_kj_per_mol": 50.8, "delta_g_kj_per_mol": -5.4}
{"reaction": "CN=C(Cc1ccc(Cl)c(C(F)F)c1Br)c1nnsn1 + O -> O=C(Cc1ccc(Cl)c(C(F)F)c1Br)c1nnsn1 + CN", "reaction_enthalpy_kj_per_mol": 16.4, "delta_g_kj_per_mol": 9.8}
{"reaction": "CC(=O)c1nnsn1 + Cc1ccc(Cl)c(C(F)F)c1Br -> O=C(Cc1ccc(Cl)c(C(F)F)c1Br)c1nnsn1 + C", "reaction_enthalpy_kj_per_mol": -3.4, "delta_g_kj_per_mol": 12.2}
{"reaction": "O=C(Cc1c([N+](=O)[O-])cc(Cl)c(C(F)F)c1Br)c1nnsn1 + O -> O=C(Cc1ccc(Cl)c(C(F)F)c1Br)c1nnsn1 + O[N+](=O)[O-]", "reaction_enthalpy_kj_per_mol": 101.2, "delta_g_kj_per_mol": 93.9}
{"reaction": "N#CC(O)(Cc1ccc(Cl)c(C(F)F)c1Br)c1nnsn1 -> O=C(Cc1ccc(Cl)c(C(F)F)c1Br)c1nnsn1 + C#N", "reaction_enthalpy_kj_per_mol": 46.9, "delta_g_kj_per_mol": -2.7}
{"reaction": "CC + CC#CCS -> CCC#CCS + C", "reaction_enthalpy_kj_per_mol": -9.2, "delta_g_kj_per_mol": -4.4}
{"reaction": "CC#CCC + CS -> CCC#CCS + C", "reaction_enthalpy_kj_per_mol": -4.3, "delta_g_kj_per_mol": 4.9}
{"reaction": "SCC#CCCCl + Cl -> CCC#CCS + ClCl", "reaction_enthalpy_kj_per_mol": 118.1, "delta_g_kj_per_mol": 116.5}
{"reaction": "CCC=CCS -> CCC#CCS + [H][H]", "reaction_enthalpy_kj_per_mol": 171.6, "delta_g_kj_per_mol": 132.2}
{"reaction": "CC(Cl)C#CCS + Cl -> CCC#CCS + ClCl", "reaction_enthalpy_kj_per_mol": 115.6, "delta_g_kj_per_mol": 112.9}
{"reaction": "N#CC1CCC(CN)C1Cl + Cl -> N#CC1CCC(CN)C1 + ClCl", "reaction_enthalpy_kj_per_mol": 128.0, "delta_g_kj_per_mol": 124.5}
{"reaction": "C#N + CC1CCC(CN)C1 -> N#CC1CCC(CN)C1 + C", "reaction_enthalpy_kj_per_mol": -42.1, "delta_g_kj_per_mol": -39.7}
{"reaction": "NCC1CCC(C(N)=O)C1 -> N#CC1CCC(CN)C1 + O", "reaction_enthalpy_kj_per_mol": 77.5, "delta_g_kj_per_mol": 25.1}
{"reaction": "CC1CCC(C#N)C1 + CN -> N#CC1CCC(CN)C1 + C", "reaction_enthalpy_kj_per_mol": -19.7, "delta_g_kj_per_mol": -10.6}
{"reaction": "N#CC1(Cl)CCC(CN)C1 + Cl -> N#CC1CCC(CN)C1 + ClCl", "reaction_enthalpy_kj_per_mol": 114.7, "delta_g_kj_per_mol": 111.2}